Geometry and vibrations, calculated (gas phase, Å, at the energy minimum):

CS[C@H]1CC[C@@H](NS(=O)(=O)c2cnncn2)CN[C@H](O)C1, C11H19N5O3S2:

Vibrational wavenumbers, cm⁻¹: 16, 29, 54, 64, 82, 94, 110, 126, 156, 163, 173, 199, 213, 218, 248, 255, 269, 295, 308, 322, 336, 356, 370, 394, 416, 441, 451, 497, 518, 521, 545, 570, 614, 658, 665, 675, 741, 761, 775, 792, 801, 806, 821, 852, 889, 909, 927, 934, 979, 982, 986, 992, 998, 1014, 1042, 1053, 1065, 1103, 1120, 1122, 1135, 1138, 1172, 1184, 1202, 1221, 1230, 1247, 1273, 1280, 1291, 1309, 1320, 1331, 1341, 1358, 1362, 1382, 1394, 1396, 1400, 1408, 1418, 1439, 1463, 1469, 1472, 1481, 1486, 1487, 1497, 1499, 1520, 1549, 1584, 3021, 3035, 3038, 3044, 3044, 3062, 3067, 3083, 3095, 3106, 3112, 3131, 3134, 3146, 3212, 3224, 3568, 3575, 3834
Zero-point energy: 850.3 kJ/mol
Entropy at 298.15 K (vibrations below 60 cm^-1 counted as 60): 617.3 J/(mol K)
Rotational constants (GHz): 0.451, 0.168, 0.156

40
CS[C@H]1CC[C@@H](NS(=O)(=O)c2cnncn2)CN[C@H](O)C1
C 0.231 -3.608 -3.280
S -1.244 -2.986 -2.458
C -0.539 -1.510 -1.661
C -1.741 -0.626 -1.302
C -1.506 0.504 -0.301
C -0.606 1.636 -0.782
N -0.685 2.793 0.140
S 0.205 3.107 1.446
O 1.593 2.985 1.140
O -0.328 4.306 1.998
C -0.138 1.824 2.644
C 0.889 1.156 3.310
N 0.619 0.220 4.212
N -0.659 -0.061 4.470
C -1.597 0.615 3.816
N -1.404 1.564 2.892
C 0.836 1.202 -1.025
N 1.352 0.350 0.043
C 1.597 -1.035 -0.273
O 2.366 -1.230 -1.464
C 0.347 -1.887 -0.466
H 1.036 -3.782 -2.568
H 0.569 -2.911 -4.044
H -0.039 -4.551 -3.748
H 0.071 -1.039 -2.429
H -2.167 -0.227 -2.225
H -2.508 -1.275 -0.869
H -1.091 0.104 0.623
H -2.479 0.930 -0.045
H -0.991 2.024 -1.728
H -1.623 3.142 0.289
H 1.929 1.371 3.117
H -2.618 0.361 4.062
H 1.456 2.091 -1.121
H 0.882 0.683 -1.979
H 2.160 0.777 0.471
H 2.145 -1.441 0.581
H 3.214 -0.795 -1.349
H 0.703 -2.908 -0.595
H -0.238 -1.875 0.455

CS[C@H]1CC[C@@H](NS(=O)(=O)c2cnnnc2)SC1, C9H14N4O2S3:

Vibrational wavenumbers, cm⁻¹: 22, 36, 45, 54, 66, 123, 135, 159, 177, 181, 198, 230, 239, 254, 293, 315, 324, 352, 356, 375, 407, 411, 432, 470, 507, 575, 608, 663, 667, 714, 730, 748, 775, 778, 785, 838, 861, 899, 931, 949, 951, 968, 971, 978, 992, 1024, 1043, 1080, 1088, 1094, 1142, 1157, 1168, 1181, 1212, 1215, 1230, 1274, 1292, 1305, 1333, 1356, 1360, 1374, 1379, 1384, 1385, 1400, 1431, 1464, 1476, 1491, 1493, 1496, 1570, 1590, 3045, 3048, 3049, 3054, 3063, 3068, 3093, 3104, 3126, 3138, 3146, 3197, 3209, 3548
Zero-point energy: 639.5 kJ/mol
Entropy at 298.15 K (vibrations below 60 cm^-1 counted as 60): 571.8 J/(mol K)
Rotational constants (GHz): 0.408, 0.290, 0.201

32
CS[C@H]1CC[C@@H](NS(=O)(=O)c2cnnnc2)SC1
C 0.796 -2.805 1.355
S 2.493 -2.285 1.034
C 2.287 -0.538 0.582
C 1.285 -0.345 -0.549
C 1.193 1.102 -1.027
C 0.789 2.090 0.060
N -0.553 1.800 0.600
S -1.893 1.970 -0.314
O -1.609 2.743 -1.478
O -2.951 2.294 0.583
C -2.179 0.319 -0.877
C -2.057 -0.038 -2.202
N -2.218 -1.309 -2.596
N -2.500 -2.241 -1.708
N -2.677 -1.951 -0.424
C -2.529 -0.696 -0.004
S 1.951 2.084 1.437
C 1.944 0.306 1.800
H 0.870 -3.813 1.757
H 0.199 -2.839 0.447
H 0.314 -2.175 2.099
H 3.284 -0.254 0.234
H 1.562 -0.985 -1.387
H 0.303 -0.676 -0.207
H 2.159 1.431 -1.413
H 0.485 1.177 -1.854
H 0.823 3.105 -0.339
H -0.715 2.172 1.528
H -1.823 0.682 -2.973
H -2.688 -0.521 1.051
H 2.686 0.171 2.584
H 0.970 0.027 2.202